**Enthalpies of isomers, calculated (isolated molecules, 298.15 K)**

C9H15NO (±0.9 kJ/mol)

isomer	enthalpy above the lowest of these (kJ/mol)
C=C[C@H]1CCC[C@@H](C(C)=O)N1	0.0
C=C[C@H]1CCC[C@H](C(C)=O)N1	2.3

C5H9F2N (±0.8 kJ/mol)

isomer	enthalpy above the lowest of these (kJ/mol)
CC[C@H]1N[C@@H]1C(F)F	0.0
CC[C@H]1N[C@H]1C(F)F	2.5

C8H8N2O2 (±2 kJ/mol)

isomer	enthalpy above the lowest of these (kJ/mol)
C/C(=C\[N+](=O)[O-])c1ccncc1	357.2
NC(=O)CC(=O)c1ccncc1	0.0
N#CC(O)(O)Cc1ccncc1	80.7
N#C[C@](N)(C=O)Cc1ccco1	167.7
N=C(Cc1ccccc1)[N+](=O)[O-]	317.3
CC(=N)c1ccc([N+](=O)[O-])cc1	303.6
N#CCC(O)(O)c1ccncc1	57.2
NC(=O)/N=C/C=C/c1ccco1	97.2